# Geometry and vibrations (calculated, gas phase, Å, at the energy minimum)

## NC(=O)[C@H]1CC[C@@H](CF)C1=O, C7H10FNO2

21
NC(=O)[C@H]1CC[C@@H](CF)C1=O C7H10FNO2
H -0.0564 1.8936 -1.8769
O 0.7416 -2.0218 0.1621
H -2.1259 1.3740 -0.2466
C -1.1796 -0.5274 0.1963
H 2.8161 -0.7547 -0.9514
C -1.1738 -0.1300 1.6809
H -0.6229 -0.8741 3.4756
C -0.0713 1.2433 -1.0052
C 2.2933 0.1992 -0.9081
C 0.2052 -1.0085 -0.2202
N -0.7613 -1.1184 2.5114
O -1.5546 0.9578 2.0594
H 2.7361 0.9021 -1.6123
H -0.2452 -1.8934 2.1291
C -1.4600 0.6584 -0.7194
H -1.8838 -1.3537 0.0948
F 2.4688 0.7168 0.3682
C 0.8201 0.0124 -1.1707
H -1.9167 0.3058 -1.6452
H 0.2637 1.8187 -0.1419
H 0.7069 -0.4001 -2.1800

Vibrational wavenumbers, cm⁻¹: 36, 58, 103, 125, 190, 228, 273, 314, 404, 450, 470, 493, 540, 574, 611, 646, 688, 711, 780, 850, 886, 921, 960, 980, 1029, 1071, 1089, 1122, 1139, 1164, 1188, 1204, 1256, 1265, 1292, 1315, 1336, 1347, 1365, 1377, 1421, 1488, 1509, 1512, 1636, 1776, 1786, 3021, 3057, 3068, 3068, 3084, 3124, 3126, 3143, 3566, 3705
Zero-point energy: 107.1 kcal/mol
Entropy at 298.15 K (vibrations below 60 cm^-1 counted as 60): 421.6 J/(mol K)
Rotational constants (GHz): 1.551, 0.916, 0.820

## C[C@H](COC(F)(F)F)N(c1ccnnc1)c1nscc1Cl, C11H10ClF3N4OS

31
C[C@H](COC(F)(F)F)N(c1ccnnc1)c1nscc1Cl C11H10ClF3N4OS
N 0.1467 -0.4117 -0.0097
H -1.3859 1.5907 -2.2774
C -1.4640 3.2001 -0.0654
H -1.5598 -4.6319 0.4743
H 0.1763 1.9265 -1.4981
Cl -0.1426 0.6080 2.9772
C -0.7740 1.4061 -1.3958
N 0.9758 -3.3524 2.0209
H 0.2587 -1.7207 -2.3766
N 0.0429 -4.2390 1.6656
C 1.0482 1.0193 1.8241
C 0.9983 -2.1492 1.4724
F -0.2285 3.6879 0.1141
F -1.9777 3.8471 -1.1180
S 2.9396 2.0576 0.5766
C -0.5747 -0.0854 -1.2440
H 1.8017 -1.5121 1.8161
F -2.1826 3.4931 1.0002
C 0.0779 -1.6944 0.5049
H 2.2776 2.4802 2.9103
C 0.1115 -0.6476 -2.4822
N 2.0512 0.9619 -0.2668
H -0.4943 -0.4711 -3.3708
C 2.0597 1.9141 2.0206
H -1.6135 -2.4393 -0.6408
O -1.4681 1.8724 -0.2286
C 1.0853 0.4918 0.4985
C -0.8665 -2.6326 0.1125
H 1.0856 -0.1791 -2.6133
C -0.8338 -3.8747 0.7370
H -1.5710 -0.5155 -1.1376

Vibrational wavenumbers, cm⁻¹: 24, 31, 36, 40, 57, 73, 88, 122, 139, 151, 168, 200, 218, 232, 266, 306, 332, 340, 393, 398, 428, 440, 458, 483, 485, 499, 531, 577, 625, 630, 646, 675, 695, 722, 752, 757, 802, 835, 842, 868, 892, 907, 919, 924, 961, 980, 991, 1030, 1060, 1065, 1099, 1127, 1134, 1158, 1187, 1198, 1211, 1242, 1274, 1293, 1318, 1327, 1343, 1361, 1381, 1390, 1416, 1423, 1448, 1482, 1491, 1500, 1512, 1525, 1540, 1597, 1620, 3044, 3069, 3075, 3125, 3134, 3138, 3188, 3190, 3223, 3256
Zero-point energy: 134.6 kcal/mol
Entropy at 298.15 K (vibrations below 60 cm^-1 counted as 60): 598.0 J/(mol K)
Rotational constants (GHz): 0.389, 0.204, 0.183

## C#C[C@](O)(c1ncsc1C(F)F)[C@@H]1CCC[C@H]1SCC(C)(C)C, C17H23F2NOS2

46
C#C[C@](O)(c1ncsc1C(F)F)[C@@H]1CCC[C@H]1SCC(C)(C)C C17H23F2NOS2
H -0.5987 -1.6548 -2.3404
H 0.4329 2.8530 -0.0222
H 1.8179 3.3779 1.8465
C -0.3674 0.4521 -4.0853
H -0.2246 1.5067 -4.3257
C -0.7717 -0.8925 2.9957
H -2.5948 1.9714 -3.5280
H 2.3437 1.0945 2.2182
C -0.7473 1.4217 1.0612
H -0.5695 2.0438 -1.9871
H 0.6017 0.0253 -3.8232
H -1.2408 -1.0606 0.3794
H -3.0785 0.4326 -4.2487
S 3.4896 -3.0528 1.8936
H 0.1677 0.5221 -1.4533
S -1.8780 0.9763 -0.2852
H 0.4901 3.2253 2.9800
H 1.0119 0.3635 0.4116
C 1.7647 -2.7259 -0.2699
N 1.9383 -1.5992 3.3206
C 3.0557 -2.2677 3.3498
H -1.8836 -1.7227 -3.5530
H 0.7659 -3.1079 -0.4399
C -2.7032 0.9023 -3.3388
H -3.4533 0.7713 -2.5586
C 0.4428 0.4925 1.3352
H -0.8002 3.6036 0.9889
C -0.7720 1.0045 -1.7254
H -2.1639 -0.7892 4.7812
C 0.9356 2.7881 2.0876
C 0.0834 -0.9363 1.7965
H -2.2808 -1.3800 -1.8696
C -1.3666 0.2814 -2.9410
H -0.7290 -0.0529 -4.9817
O -0.5654 -1.6500 0.7555
H -1.3990 1.4157 1.9401
C 1.3618 -1.6948 2.0821
F 2.6702 -3.6240 -0.7456
H 1.0180 1.0087 3.3572
C 1.2823 1.3001 2.3417
C 2.0591 -2.4423 1.1678
C -1.5170 -0.8253 3.9401
C -1.5437 -1.2079 -2.6537
C -0.0810 2.7883 0.9387
H 3.6796 -2.3422 4.2269
F 1.9173 -1.5939 -1.0200

Vibrational wavenumbers, cm⁻¹: 23, 24, 32, 42, 59, 70, 73, 79, 107, 122, 127, 146, 154, 178, 184, 199, 228, 232, 250, 272, 279, 290, 314, 332, 334, 341, 370, 388, 397, 406, 426, 449, 464, 486, 494, 529, 576, 578, 609, 622, 654, 663, 685, 702, 720, 753, 764, 784, 787, 817, 831, 852, 881, 886, 899, 929, 940, 954, 958, 965, 971, 991, 1026, 1050, 1051, 1053, 1070, 1085, 1100, 1109, 1127, 1150, 1158, 1189, 1213, 1219, 1226, 1255, 1278, 1283, 1295, 1297, 1310, 1314, 1317, 1332, 1345, 1357, 1358, 1367, 1383, 1399, 1402, 1405, 1428, 1430, 1453, 1474, 1485, 1490, 1492, 1494, 1498, 1512, 1514, 1520, 1524, 1576, 2170, 3023, 3026, 3030, 3037, 3041, 3049, 3061, 3063, 3072, 3099, 3100, 3101, 3103, 3105, 3106, 3108, 3112, 3113, 3126, 3178, 3228, 3460, 3578
Zero-point energy: 234.7 kcal/mol
Entropy at 298.15 K (vibrations below 60 cm^-1 counted as 60): 693.1 J/(mol K)
Rotational constants (GHz): 0.304, 0.178, 0.135